Isomers (calculated, isolated molecules, 298.15 K):

**C11H13NO (±0.6 kcal/mol)**

isomer: ΔH relative to the lowest isomer listed (kcal/mol)
C=CN1C[C@H]1c1ccc(OC)cc1: 0.0
Cc1ccc([C@H]2C[N@]2[C@H]2CO2)cc1: 0.2
C=C[C@H]1CN1c1ccc(OC)cc1: 0.9
C=CC[N@]1C[C@H]1Oc1ccccc1: 1.6
c1ccc(C[C@H]2C[N@]2[C@H]2CO2)cc1: 1.8
Cc1ccc(N2C[C@H]2[C@@H]2CO2)cc1: 2.9

**C14H15FO2 (±0.3 kcal/mol)**

C=C[C@H](OC/C=C\[C@H]1CO1)c1ccc(F)cc1: 0.0
C=C[C@H](OC/C=C/[C@H]1CO1)c1ccc(F)cc1: 0.7
C=C[C@H](OC/C=C/[C@@H]1CO1)c1ccc(F)cc1: 0.8
C=C[C@H](OC/C=C\[C@@H]1CO1)c1ccc(F)cc1: 2.0

**C9H11NO2 (±0.5 kcal/mol)**

CCc1cccc(O)c1C(N)=O: 0.0
COc1ccccc1NC(C)=O: 16.8
CC(=O)Nc1cocc1C1CC1: 45.0
C=C(C)c1cc(CC(C)=O)no1: 58.6
C=CCc1cc(CC(C)=O)on1: 64.6
CC(=O)c1cc(C2CCC2)on1: 67.7
CC(=O)Cc1cc(C2CC2)no1: 69.9
c1c([C@H]2CO2)noc1C1CCC1: 97.6

**C11H11F2NO2 (±0.3 kcal/mol)**

Nc1ccc(CC(=O)/C=C(\O)C(F)F)cc1: 0.0
Nc1ccc(CC(=O)/C=C(/O)C(F)F)cc1: 8.3

**C12H15N3O2 (±0.3 kcal/mol)**

O=C(N[C@@H]1C[C@@H]2COC[C@@H]2C1)c1cnccn1: 0.0
O=C(N[C@H]1C[C@@H]2COC[C@@H]2C1)c1cnccn1: 0.8
O=C(NC1C[C@H]2COC[C@@H]2C1)c1cnccn1: 12.1

**C13H13FO2 (±0.7 kcal/mol)**

O=C(O)C[C@H]1C[C@@H]1/C=C/c1ccc(F)cc1: 0.0
COC(=O)/C=C/[C@H]1C[C@@H]1c1ccc(F)cc1: 10.1
COC(=O)/C(=C/c1ccc(F)cc1)C1CC1: 11.7

**C16H20O (±0.7 kcal/mol)**

CC(=O)C[C@H]1CCC=C[C@@H]1Cc1ccccc1: 0.0
C=C/C=C(\C(=O)Cc1ccccc1)C(C)(C)C: 17.7
C=C(C)[C@H]1C=CCC[C@@H]1c1ccc(OC)cc1: 23.3
C#C[C@H]1C[C@H](CO)CC[C@H]1Cc1ccccc1: 29.7
C=CC[C@H](C=C)OC/C=C/c1ccc(C)cc1: 44.3
C=C[C@@H](C[C@@H](C=C)[C@@H]1CO1)c1ccc(C)cc1: 49.1

**C5H12N2O (±0.18 kcal/mol)**

COC[C@H]1C[N@]1CN: 0.0
COC[C@H]1C[N@@]1CN: 1.9